## Conformers of O=C(Oc1cnoc1)[C@@H]1[C@@H]2CCCN[C@H]2[C@@H]2CCOC[C@@H]21, calculated (gas phase, atoms numbered as in the SMILES, hydrogens last, machine-learned potential, ±0.4 kJ/mol)

conformer: shape | energy above the lowest (kJ/mol)
- 1: O1-C2-O3-C4 2°; C2-O3-C4-C5 178°; O1-C2-C9-C10 33°; C9 on C10 equatorial; C16 on C15 equatorial; C15 on C16 axial; C9 on C21 equatorial | 0.00
- 2: O1-C2-O3-C4 1°; C2-O3-C4-C5 -178°; O1-C2-C9-C10 39°; C9 on C10 equatorial; C16 on C15 equatorial; C15 on C16 axial; C9 on C21 equatorial | 0.06
- 3: O1-C2-O3-C4 1°; C2-O3-C4-C5 178°; O1-C2-C9-C10 53° | 4.20
- 4: O1-C2-O3-C4 -3°; C2-O3-C4-C5 179°; O1-C2-C9-C10 73° | 4.39
- 5: O1-C2-O3-C4 0°; C2-O3-C4-C5 -180°; O1-C2-C9-C10 -111° | 9.28